Distorted molecules: calculated forces (eV/Å, ±0.009) and positions (Å); atoms in the order of the SMILES, hydrogens last

**CC(=O)N(C)CCc1ccccc1**

Energy above the relaxed shape: 0.442 eV

{"atoms": ["C", "C", "O", "N", "C", "C", "C", "C", "C", "C", "C", "C", "C", "H", "H", "H", "H", "H", "H", "H", "H", "H", "H", "H", "H", "H", "H", "H"],
 "forces": [[-0.392, -1.105, -2.455], [1.615, 1.3, -0.586], [-1.081, -0.222, 0.286], [-2.598, -0.313, 1.502], [2.798, -0.714, 0.963], [-0.583, 0.022, -1.625], [0.741, -1.029, 0.384], [0.228, 0.533, 0.096], [1.07, -0.344, -1.929], [-0.264, 0.402, 0.227], [0.005, -0.279, 1.403], [0.213, 0.194, 1.147], [-0.656, -0.578, -0.768], [0.572, 0.044, 0.463], [-0.017, -0.386, 0.516], [0.028, 1.101, 0.932], [-0.479, 0.27, -0.786], [-0.504, 0.877, -0.093], [-0.544, -0.42, -0.538], [0.528, 0.254, -0.161], [0.645, -0.272, 1.44], [-0.155, 0.05, -0.089], [-0.378, 0.35, -0.115], [-0.95, 0.111, 0.925], [0.296, -0.144, 0.054], [-0.257, 0.097, -0.937], [0.216, -0.024, -0.511], [-0.1, 0.225, 0.258]],
 "positions": [[0.561, 2.235, -0.198], [-0.509, 1.8, 0.764], [-1.571, 2.383, 0.763], [-0.131, 0.888, 1.682], [-1.224, 0.53, 2.647], [0.989, 0.003, 1.621], [0.648, -1.351, 1.007], [0.27, -1.276, -0.439], [-1.042, -0.945, -0.785], [-1.373, -0.765, -2.139], [-0.409, -0.85, -3.149], [0.89, -1.181, -2.796], [1.248, -1.346, -1.441], [1.507, 2.47, 0.238], [0.217, 3.096, -0.795], [0.713, 1.385, -0.951], [-0.701, 0.105, 3.549], [-1.744, 1.387, 2.981], [-1.894, -0.22, 2.294], [1.74, 0.46, 1.008], [1.356, -0.113, 2.595], [-0.129, -1.832, 1.602], [1.539, -2.004, 1.128], [-1.775, -0.843, -0.045], [-2.396, -0.483, -2.395], [-0.671, -0.668, -4.154], [1.672, -1.274, -3.517], [2.265, -1.663, -1.233]]}

**C=CCCC(=O)N(C)CC(=O)OC**

Energy above the relaxed shape: 6.086 eV

{"atoms": ["C", "C", "C", "C", "C", "O", "N", "C", "C", "C", "O", "O", "C", "H", "H", "H", "H", "H", "H", "H", "H", "H", "H", "H", "H", "H", "H", "H"],
 "forces": [[-5.027, -1.869, -3.501], [5.687, 1.028, 4.897], [-2.174, -1.197, -3.477], [-0.795, -3.087, 2.264], [5.636, 4.722, -10.303], [-3.43, -3.806, 1.001], [-4.454, 1.279, 12.867], [-0.341, 0.538, -4.281], [3.571, -0.996, -2.074], [-3.009, 2.762, -6.162], [4.975, -0.64, 5.665], [-0.982, -6.392, -2.347], [-1.42, 0.153, 11.96], [1.792, 1.123, 0.809], [3.395, -1.81, 0.867], [-4.555, 2.278, -1.051], [-0.127, 0.419, 0.483], [0.824, 0.873, -0.192], [2.357, -0.997, -0.09], [-0.362, 2.786, -0.649], [0.48, -0.165, 0.775], [1.375, -1.197, 0.621], [-0.518, 0.236, 1.002], [-2.707, 0.89, 0.814], [-0.387, -1.499, 0.931], [1.203, 2.651, -8.239], [-1.123, 0.779, -1.762], [0.117, 1.136, -0.829]],
 "positions": [[0.073, -2.712, -4.336], [-0.413, -1.756, -3.63], [0.487, -1.129, -2.369], [-0.32, -1.134, -1.127], [0.477, -0.525, 0.047], [1.516, 0.309, -0.237], [-0.01, -0.548, 1.146], [-1.395, -0.959, 1.591], [0.608, 0.343, 2.224], [0.196, 1.759, 2.147], [-0.761, 2.059, 1.223], [0.993, 2.691, 2.822], [0.683, 3.965, 2.499], [-0.693, -3.236, -5.052], [0.83, -3.293, -4.058], [-1.244, -1.261, -3.736], [1.411, -1.711, -2.371], [0.614, -0.116, -2.661], [-1.403, -0.648, -1.172], [-0.422, -2.327, -0.826], [-1.488, -1.294, 2.593], [-2.141, -0.107, 1.349], [-1.6, -1.765, 0.854], [1.788, 0.196, 1.994], [0.408, 0.11, 3.235], [0.79, 4.332, 1.656], [1.376, 4.397, 3.317], [-0.331, 4.039, 2.931]]}